Geometry, calculated (isolated molecules, Å, at the energy minimum):

N#COc1nnc(NC(=O)c2ccco2)s1, C8H4N4O3S:

Rotational constants (GHz): 2.333, 0.192, 0.177

20
C8H4N4O3S
C 0.923 -1.026 -3.805
H -0.681 -3.292 -2.069
N -0.536 3.688 5.876
H 0.695 0.954 -0.777
N 0.206 0.383 -0.105
C -0.511 1.555 3.301
C 0.097 -1.287 -1.807
C -0.702 2.741 5.230
S -0.820 0.103 2.420
C -0.001 0.938 1.137
N 0.416 2.137 1.409
H 1.438 -0.461 -4.560
H 0.360 -2.971 -4.595
C -0.215 -0.876 -0.440
O 0.764 -0.407 -2.608
N 0.109 2.501 2.702
C -0.166 -2.441 -2.474
C 0.376 -2.268 -3.782
O -0.806 -1.595 0.347
O -0.947 1.624 4.602

N#COc1nncn1C=O, C4H2N4O2:

Rotational constants (GHz): 2.736, 0.996, 0.730

12
C4H2N4O2
C 0.131 1.184 -1.341
N 0.503 0.526 -0.180
H 0.724 1.969 -1.772
C -0.520 -0.366 -0.012
N -0.989 0.720 -1.795
O 2.471 1.551 0.336
N -2.297 -2.830 1.361
C -1.469 -2.045 1.173
H 1.689 0.060 1.478
N -1.417 -0.297 -0.924
O -0.476 -1.200 1.064
C 1.650 0.728 0.612